**Conformers, computed (gas phase, atoms numbered as in the SMILES, hydrogens last, ±0.004 eV)**

O/N=C\[C@@H]1CCC[C@H]2CCCOC[C@@]21B(O)O:

| conformer | shape | energy above the lowest (eV) |
| --- | --- | --- |
| 1 | H18-O1-N2-C3 -177°; N2-C3-C4-C5 -73°; C13-C14-B15-O16 109°; C14-B15-O16-H36 5°; C14-B15-O17-H37 177°; C3 on C4 axial; C9 on C8 equatorial; C13 on C14 equatorial; B15 on C14 axial | 0.000 |
| 2 | H18-O1-N2-C3 180°; N2-C3-C4-C5 -128°; C13-C14-B15-O16 109°; C14-B15-O16-H36 -176°; C14-B15-O17-H37 -4°; C3 on C4 axial; C9 on C8 equatorial; C13 on C14 equatorial; B15 on C14 axial | 0.034 |
| 3 | H18-O1-N2-C3 178°; N2-C3-C4-C5 -134°; C13-C14-B15-O16 -64°; C14-B15-O16-H36 176°; C14-B15-O17-H37 -178°; C3 on C4 axial; C9 on C8 equatorial; C13 on C14 equatorial; B15 on C14 axial | 0.040 |
| 4 | H18-O1-N2-C3 -177°; N2-C3-C4-C5 -75°; C13-C14-B15-O16 113°; C14-B15-O16-H36 -177°; C14-B15-O17-H37 177°; C3 on C4 axial; C9 on C8 equatorial; C13 on C14 equatorial; B15 on C14 axial | 0.177 |
| 5 | H18-O1-N2-C3 177°; N2-C3-C4-C5 -141°; C13-C14-B15-O16 174°; C14-B15-O16-H36 173°; C14-B15-O17-H37 -171° | 0.296 |

O/N=C/[C@@H]1CCC[C@@H]2CCN[C@@H]2C1:

| conformer | shape | energy above the lowest (eV) |
| --- | --- | --- |
| 1 | H14-O1-N2-C3 180°; N2-C3-C4-C5 -112° | 0.000 |
| 2 | H14-O1-N2-C3 -180°; N2-C3-C4-C5 5° | 0.007 |
| 3 | H14-O1-N2-C3 -179°; N2-C3-C4-C5 118° | 0.010 |
| 4 | H14-O1-N2-C3 180°; N2-C3-C4-C5 -115° | 0.057 |
| 5 | H14-O1-N2-C3 180°; N2-C3-C4-C5 -5° | 0.071 |

O/N=C/[C@@H]1CCC[C@@H]2CCN[C@H]2C1:

| conformer | shape | energy above the lowest (eV) |
| --- | --- | --- |
| 1 | H14-O1-N2-C3 179°; N2-C3-C4-C5 -120° | 0.000 |
| 2 | H14-O1-N2-C3 -180°; N2-C3-C4-C5 132° | 0.003 |
| 3 | H14-O1-N2-C3 -179°; N2-C3-C4-C5 124° | 0.015 |
| 4 | H14-O1-N2-C3 -179°; N2-C3-C4-C5 123° | 0.017 |
| 5 | H14-O1-N2-C3 180°; N2-C3-C4-C5 -112° | 0.025 |

O/N=C/[C@@H]1CCC[C@H]2CCN[C@@H]2C1:

| conformer | shape | energy above the lowest (eV) |
| --- | --- | --- |
| 1 | H14-O1-N2-C3 -180°; N2-C3-C4-C5 -117° | 0.000 |
| 2 | H14-O1-N2-C3 -180°; N2-C3-C4-C5 6° | 0.021 |
| 3 | H14-O1-N2-C3 180°; N2-C3-C4-C5 122° | 0.036 |
| 4 | H14-O1-N2-C3 180°; N2-C3-C4-C5 7° | 0.040 |
| 5 | H14-O1-N2-C3 -179°; N2-C3-C4-C5 -120° | 0.056 |

O/N=C/[C@@H]1CCC[C@@H]2CCNC[C@@H]21:

| conformer | shape | energy above the lowest (eV) |
| --- | --- | --- |
| 1 | H14-O1-N2-C3 -180°; N2-C3-C4-C5 3°; C3 on C4 equatorial; C9 on C8 equatorial; C12 on C13 axial; C7 on C8 axial; C4 on C13 equatorial | 0.000 |
| 2 | H14-O1-N2-C3 -179°; N2-C3-C4-C5 -128°; C3 on C4 equatorial; C9 on C8 equatorial; C12 on C13 axial; C7 on C8 axial; C4 on C13 equatorial | 0.009 |
| 3 | H14-O1-N2-C3 179°; N2-C3-C4-C5 1° | 0.237 |

O/N=C/[C@@H]1CCC[C@H]2CCNC[C@@H]21:

| conformer | shape | energy above the lowest (eV) |
| --- | --- | --- |
| 1 | H14-O1-N2-C3 -180°; N2-C3-C4-C5 -117°; C3 on C4 axial; C9 on C8 equatorial; C12 on C13 equatorial; C7 on C8 equatorial; C4 on C13 equatorial | 0.000 |
| 2 | H14-O1-N2-C3 180°; N2-C3-C4-C5 -1°; C3 on C4 axial; C9 on C8 equatorial; C12 on C13 equatorial; C7 on C8 equatorial; C4 on C13 equatorial | 0.033 |
| 3 | H14-O1-N2-C3 -179°; N2-C3-C4-C5 114°; C3 on C4 axial; C9 on C8 equatorial; C12 on C13 equatorial; C7 on C8 equatorial; C4 on C13 equatorial | 0.048 |
| 4 | H14-O1-N2-C3 -180°; N2-C3-C4-C5 -116° | 0.248 |